Computed electron affinities of radicals (isolated molecules, 298.15 K, ±2 kJ/mol)

| radical | anion | electron affinity (kJ/mol) |
| --- | --- | --- |
| [CH2]C(=O)OC1COC(OOC)C1 | [CH2-]C(=O)OC1COC(OOC)C1 | 194.3 |
| [CH2]C(=O)OC1COC(P(=O)(OC)OC)C1 | [CH2-]C(=O)OC1COC(P(=O)(OC)OC)C1 | 197.7 |
| COP(=O)(OC)C1C[C](S(C)(=O)=O)CO1 | COP(=O)(OC)C1C[C-](S(C)(=O)=O)CO1 | 217.4 |
| [CH2]S(=O)(=O)C1COC(P(=O)(OC)OC)C1 | [CH2-]S(=O)(=O)C1COC(P(=O)(OC)OC)C1 | 238.8 |
| CP(C)(=O)C1C[C](C=O)CO1 | CP(C)(=O)C1C[C-](C=O)CO1 | 212.4 |
| [CH2]S(=O)(=O)C1CC(C(N)=O)CO1 | [CH2-]S(=O)(=O)C1CC(C(N)=O)CO1 | 267.5 |
| CS(=O)(=O)[C]1CC(C(N)=O)CO1 | CS(=O)(=O)[C-]1CC(C(N)=O)CO1 | 191.0 |
| CS(=O)(=O)C1C[C](C(N)=O)CO1 | CS(=O)(=O)C1C[C-](C(N)=O)CO1 | 189.0 |
| CS(=O)(=O)C1CC(C([NH])=O)CO1 | CS(=O)(=O)C1CC(C([NH-])=O)CO1 | 329.5 |
| [CH2]S(=O)(=O)C1CC(C=O)CO1 | [CH2-]S(=O)(=O)C1CC(C=O)CO1 | 247.6 |
| CS(=O)(=O)[C]1CC(C=O)CO1 | CS(=O)(=O)[C-]1CC(C=O)CO1 | 186.3 |
| CS(=O)(=O)C1C[C](C=O)CO1 | CS(=O)(=O)C1C[C-](C=O)CO1 | 217.2 |